Bond dissociation enthalpies (computed, gas phase, 298.15 K, some bonds left out, ±2 kJ/mol):

CC1NCC([N+](=O)[O-])O1

bond,radicals formed,bond dissociation enthalpy (kJ/mol)
C-C,[CH3] (methyl radical) + O=[N+]([O-])C1CN[CH]O1,380.7
C-H,[CH2]C1NCC([N+](=O)[O-])O1 + [H] (hydrogen atom),434.6
C-H,C[C]1NCC([N+](=O)[O-])O1 + [H] (hydrogen atom),400.5
N-H,CC1[N]CC([N+](=O)[O-])O1 + [H] (hydrogen atom),400.3
C-H,CC1N[CH]C([N+](=O)[O-])O1 + [H] (hydrogen atom),396.5
C-H,CC1NC[C]([N+](=O)[O-])O1 + [H] (hydrogen atom),392.1

CC1NCCC1C=O

bond,radicals formed,bond dissociation enthalpy (kJ/mol)
C-C,[CH3] (methyl radical) + O=CC1[CH]NCC1,336.6
C-C,CC1[CH]CCN1 + [CH]=O (formyl radical),340.1
C-H,[CH2]C1NCCC1C=O + [H] (hydrogen atom),425.6
C-H,C[C]1NCCC1C=O + [H] (hydrogen atom),370.2
N-H,CC1[N]CCC1C=O + [H] (hydrogen atom),385.7
C-H,CC1N[CH]CC1C=O + [H] (hydrogen atom),380.4
C-H,CC1NC[CH]C1C=O + [H] (hydrogen atom),408.9
C-H,CC1NCC[C]1C=O + [H] (hydrogen atom),363.4
C-H,CC1NCCC1[C]=O + [H] (hydrogen atom),372.0

CC1NCCC1P(C)C

bond,radicals formed,bond dissociation enthalpy (kJ/mol)
C-C,[CH3] (methyl radical) + CP(C)C1[CH]NCC1,341.0
C-P,CC1[CH]CCN1 + C[P]C,294.9
C-P,C[P]C1CCNC1C + [CH3] (methyl radical),310.6
C-H,[CH2]C1NCCC1P(C)C + [H] (hydrogen atom),425.2
C-H,C[C]1NCCC1P(C)C + [H] (hydrogen atom),371.6
N-H,CC1[N]CCC1P(C)C + [H] (hydrogen atom),390.1
C-H,CC1N[CH]CC1P(C)C + [H] (hydrogen atom),383.3
C-H,CC1NC[CH]C1P(C)C + [H] (hydrogen atom),406.8
C-H,CC1NCC[C]1P(C)C + [H] (hydrogen atom),390.1
C-H,[CH2]P(C)C1CCNC1C + [H] (hydrogen atom),408.1